Computed conformers (gas phase, atoms numbered as in the SMILES, hydrogens last, ±0.1 kcal/mol)

**NC(=O)C(CO)CO**

| conformer | shape | energy above the lowest (kcal/mol) |
| --- | --- | --- |
| 1 | H9-N1-C2-O3 -166°; N1-C2-C4-C5 -61°; C2-C4-C5-O6 72°; C4-C5-O6-H14 -174°; C2-C4-C7-O8 64°; hydrogen bond N1-H···O6 2.09 Å; hydrogen bond O8-H···O3 2.08 Å | 0.00 |
| 2 | H9-N1-C2-O3 12°; N1-C2-C4-C5 -173°; C2-C4-C5-O6 -62°; C4-C5-O6-H14 68°; C2-C4-C7-O8 52°; hydrogen bond O6-H···O3 2.04 Å; hydrogen bond O8-H···O6 2.01 Å | 0.07 |
| 3 | H9-N1-C2-O3 -8°; N1-C2-C4-C5 -176°; C2-C4-C5-O6 62°; C4-C5-O6-H14 -69°; C2-C4-C7-O8 69°; hydrogen bond N1-H···O8 2.04 Å; hydrogen bond O6-H···O3 2.14 Å | 0.56 |
| 4 | H9-N1-C2-O3 -1°; N1-C2-C4-C5 -92°; C2-C4-C5-O6 169°; C4-C5-O6-H14 149°; C2-C4-C7-O8 65°; hydrogen bond O8-H···O3 1.99 Å | 2.59 |
| 5 | H9-N1-C2-O3 -175°; N1-C2-C4-C5 34°; C2-C4-C5-O6 -73°; C4-C5-O6-H14 -75°; C2-C4-C7-O8 169°; hydrogen bond N1-H···O6 2.08 Å | 2.70 |

**NC(CO)CO**

| conformer | shape | energy above the lowest (kcal/mol) |
| --- | --- | --- |
| 1 | H7-N1-C2-C3 -7°; N1-C2-C3-O4 49°; C2-C3-O4-H12 51°; N1-C2-C5-O6 -54°; C2-C5-O6-H15 57°; hydrogen bond O4-H···O6 2.08 Å | 0.00 |
| 2 | H7-N1-C2-C3 -45°; N1-C2-C3-O4 60°; C2-C3-O4-H12 -172°; N1-C2-C5-O6 54°; C2-C5-O6-H15 -40°; hydrogen bond O6-H···N1 2.20 Å | 0.04 |
| 3 | H7-N1-C2-C3 -42°; N1-C2-C3-O4 59°; C2-C3-O4-H12 70°; N1-C2-C5-O6 54°; C2-C5-O6-H15 -41°; hydrogen bond O6-H···N1 2.21 Å | 0.47 |
| 4 | H7-N1-C2-C3 -81°; N1-C2-C3-O4 -56°; C2-C3-O4-H12 42°; N1-C2-C5-O6 -56°; C2-C5-O6-H15 177°; hydrogen bond O4-H···N1 2.21 Å | 0.79 |
| 5 | H7-N1-C2-C3 -72°; N1-C2-C3-O4 -55°; C2-C3-O4-H12 38°; N1-C2-C5-O6 59°; C2-C5-O6-H15 -179°; hydrogen bond O4-H···N1 2.20 Å | 0.88 |